Conformers (calculated, gas phase, atoms numbered as in the SMILES, hydrogens last, ±0.4 kJ/mol)

O=C(c1nnon1)[C@H]1[C@@H](Cl)C[C@H]1O

{"conformer": "1", "shape": "O1-C2-C3-N4 6°; O1-C2-C8-C9 -82°; C11-C12-O13-H19 57°; hydrogen bond O13-H···O1 2.05 Å", "relative_energy_kj_per_mol": 0.00}
{"conformer": "2", "shape": "O1-C2-C3-N4 12°; O1-C2-C8-C9 -125°; C11-C12-O13-H19 152°; hydrogen bond O13-H···O1 2.10 Å", "relative_energy_kj_per_mol": 11.10}
{"conformer": "3", "shape": "O1-C2-C3-N4 11°; O1-C2-C8-C9 -11°; C11-C12-O13-H19 -172°", "relative_energy_kj_per_mol": 17.27}
{"conformer": "4", "shape": "O1-C2-C3-N4 -3°; O1-C2-C8-C9 -22°; C11-C12-O13-H19 -76°", "relative_energy_kj_per_mol": 19.08}
{"conformer": "5", "shape": "O1-C2-C3-N4 -31°; O1-C2-C8-C9 127°; C11-C12-O13-H19 40°; hydrogen bond O13-H···N7 2.07 Å", "relative_energy_kj_per_mol": 19.12}

O=C(c1nnon1)[C@H]1[C@@H](O)C[C@@H]1Cl

{"conformer": "1", "shape": "O1-C2-C3-N4 3°; O1-C2-C8-C9 -112°; C8-C9-O10-H16 172°", "relative_energy_kj_per_mol": 0.00}
{"conformer": "2", "shape": "O1-C2-C3-N4 0°; O1-C2-C8-C9 -67°; C8-C9-O10-H16 37°; hydrogen bond O10-H···O1 2.25 Å", "relative_energy_kj_per_mol": 1.97}
{"conformer": "3", "shape": "O1-C2-C3-N4 177°; O1-C2-C8-C9 -91°; C8-C9-O10-H16 55°", "relative_energy_kj_per_mol": 5.74}
{"conformer": "4", "shape": "O1-C2-C3-N4 12°; O1-C2-C8-C9 107°; C8-C9-O10-H16 53°; hydrogen bond O10-H···N7 2.20 Å", "relative_energy_kj_per_mol": 12.86}
{"conformer": "5", "shape": "O1-C2-C3-N4 -9°; O1-C2-C8-C9 114°; C8-C9-O10-H16 -168°", "relative_energy_kj_per_mol": 18.33}

NCCSc1nc(S(=O)(=O)NC=O)c(N)nc1O

{"conformer": "1", "shape": "H19-N1-C2-C3 -50°; N1-C2-C3-S4 148°; C2-C3-S4-C5 -73°; C3-S4-C5-N6 6°; N6-C7-S8-O9 -28°; hydrogen bond N15-H···O10 2.03 Å", "relative_energy_kj_per_mol": 0.00}
{"conformer": "2", "shape": "H19-N1-C2-C3 -87°; N1-C2-C3-S4 -132°; C2-C3-S4-C5 66°; C3-S4-C5-N6 -7°; N6-C7-S8-O9 52°; hydrogen bond N11-H···N1 1.99 Å; hydrogen bond N15-H···O10 2.04 Å", "relative_energy_kj_per_mol": 2.70}
{"conformer": "3", "shape": "H19-N1-C2-C3 66°; N1-C2-C3-S4 56°; C2-C3-S4-C5 166°; C3-S4-C5-N6 4°; N6-C7-S8-O9 66°; hydrogen bond N15-H···O10 2.04 Å", "relative_energy_kj_per_mol": 4.09}
{"conformer": "4", "shape": "H19-N1-C2-C3 68°; N1-C2-C3-S4 -64°; C2-C3-S4-C5 -73°; C3-S4-C5-N6 -14°; N6-C7-S8-O9 -158°; hydrogen bond N15-H···O9 2.05 Å", "relative_energy_kj_per_mol": 7.92}
{"conformer": "5", "shape": "H19-N1-C2-C3 57°; N1-C2-C3-S4 -60°; C2-C3-S4-C5 -55°; C3-S4-C5-N6 105°; N6-C7-S8-O9 -156°; hydrogen bond N15-H···O9 2.04 Å", "relative_energy_kj_per_mol": 11.00}

c1cncc(CNc2ccc3c4c(ncc3c2)NCC4)c1

{"conformer": "1", "shape": "C4-C5-C6-N7 -163°; C5-C6-N7-C8 79°; C6-N7-C8-C9 167°", "relative_energy_kj_per_mol": 0.00}
{"conformer": "2", "shape": "C4-C5-C6-N7 -152°; C5-C6-N7-C8 79°; C6-N7-C8-C9 166°", "relative_energy_kj_per_mol": 0.09}
{"conformer": "3", "shape": "C4-C5-C6-N7 121°; C5-C6-N7-C8 -178°; C6-N7-C8-C9 169°", "relative_energy_kj_per_mol": 0.97}
{"conformer": "4", "shape": "C4-C5-C6-N7 157°; C5-C6-N7-C8 -60°; C6-N7-C8-C9 169°", "relative_energy_kj_per_mol": 2.72}
{"conformer": "5", "shape": "C4-C5-C6-N7 59°; C5-C6-N7-C8 173°; C6-N7-C8-C9 -168°", "relative_energy_kj_per_mol": 2.73}

N#CCC[C@H](C(=O)O)c1ccc(N)cc1

{"conformer": "1", "shape": "C2-C3-C4-C5 57°; C3-C4-C5-C6 178°; C4-C5-C6-O7 -28°; C5-C6-O8-H21 177°; C4-C5-C9-C10 -111°", "relative_energy_kj_per_mol": 0.00}
{"conformer": "2", "shape": "C2-C3-C4-C5 57°; C3-C4-C5-C6 178°; C4-C5-C6-O7 -28°; C5-C6-O8-H21 177°; C4-C5-C9-C10 -112°", "relative_energy_kj_per_mol": 0.36}
{"conformer": "3", "shape": "C2-C3-C4-C5 -59°; C3-C4-C5-C6 -63°; C4-C5-C6-O7 -24°; C5-C6-O8-H21 177°; C4-C5-C9-C10 -113°", "relative_energy_kj_per_mol": 2.19}
{"conformer": "4", "shape": "C2-C3-C4-C5 179°; C3-C4-C5-C6 -180°; C4-C5-C6-O7 -32°; C5-C6-O8-H21 177°; C4-C5-C9-C10 61°", "relative_energy_kj_per_mol": 5.88}

Sc1cc(Cl)ccn1

{"conformer": "1", "shape": "H9-S1-C2-C3 -179°", "relative_energy_kj_per_mol": 0.00}
{"conformer": "2", "shape": "H9-S1-C2-C3 0°", "relative_energy_kj_per_mol": 3.86}